# Deprotonation enthalpies of NCCC=Cc1cccc(C(N)=O)c1 (computed, gas phase, 298.15 K, from a machine-learned potential, ±0.6 kcal/mol)

ion formed	atom	deprotonation enthalpy (kcal/mol)
[NH-]C(=O)c1cccc(C=CCCN)c1	N	353.2
[NH-]CCC=Cc1cccc(C(N)=O)c1	N	369.0